Conformers, calculated (isolated molecules, atoms numbered as in the SMILES, hydrogens last, from a machine-learned potential, ±0.4 kJ/mol)

NCC[C@@H]([SiH3])C=O:

{"conformer": "1", "shape": "H8-N1-C2-C3 76°; N1-C2-C3-C4 63°; C2-C3-C4-Si5 -46°; C3-C4-C6-O7 -12°", "energy_above_the_lowest_kj_per_mol": 0.0}
{"conformer": "2", "shape": "H8-N1-C2-C3 170°; N1-C2-C3-C4 -62°; C2-C3-C4-Si5 166°; C3-C4-C6-O7 -17°", "energy_above_the_lowest_kj_per_mol": 2.6}
{"conformer": "3", "shape": "H8-N1-C2-C3 175°; N1-C2-C3-C4 178°; C2-C3-C4-Si5 168°; C3-C4-C6-O7 -20°", "energy_above_the_lowest_kj_per_mol": 6.3}
{"conformer": "4", "shape": "H8-N1-C2-C3 78°; N1-C2-C3-C4 63°; C2-C3-C4-Si5 170°; C3-C4-C6-O7 148°", "energy_above_the_lowest_kj_per_mol": 7.9}
{"conformer": "5", "shape": "H8-N1-C2-C3 -54°; N1-C2-C3-C4 -64°; C2-C3-C4-Si5 169°; C3-C4-C6-O7 -19°", "energy_above_the_lowest_kj_per_mol": 8.9}

OB(O)/C=C\CCF:

{"conformer": "1", "shape": "H9-O1-B2-O3 173°; O1-B2-O3-H10 -1°; O1-B2-C4-C5 -39°; C4-C5-C6-C7 101°; C5-C6-C7-F8 -68°", "energy_above_the_lowest_kj_per_mol": 0.0}
{"conformer": "2", "shape": "H9-O1-B2-O3 -180°; O1-B2-O3-H10 0°; O1-B2-C4-C5 177°; C4-C5-C6-C7 118°; C5-C6-C7-F8 61°", "energy_above_the_lowest_kj_per_mol": 7.5}
{"conformer": "3", "shape": "H9-O1-B2-O3 1°; O1-B2-O3-H10 -179°; O1-B2-C4-C5 12°; C4-C5-C6-C7 -91°; C5-C6-C7-F8 -174°", "energy_above_the_lowest_kj_per_mol": 8.8}
{"conformer": "4", "shape": "H9-O1-B2-O3 0°; O1-B2-O3-H10 1°; O1-B2-C4-C5 -170°; C4-C5-C6-C7 -93°; C5-C6-C7-F8 -174°", "energy_above_the_lowest_kj_per_mol": 19.8}